**Bond dissociation enthalpy by substituent (computed, isolated molecules, 298.15 K, from a machine-learned potential, ±0.5 kcal/mol)**

| substituent | molecule | product | bond dissociation enthalpy (kcal/mol) |
| --- | --- | --- | --- |
| methyl | CCN(C)C(=O)CC(C)C | [CH2]N(CC)C(=O)CC(C)C + [H] | 91.3 |
| ethyl | CCCN(C)C(=O)CC(C)C | [CH2]N(CCC)C(=O)CC(C)C + [H] | 91.6 |
| cyclopropyl | CC(C)CC(=O)N(C)CC1CC1 | [CH2]N(CC1CC1)C(=O)CC(C)C + [H] | 91.6 |
| H | CC(C)CC(=O)N(C)C | [CH2]N(C)C(=O)CC(C)C + [H] | 91.6 |
| amino | CC(C)CC(=O)N(C)CN | [CH2]N(CN)C(=O)CC(C)C + [H] | 91.9 |
| tert-butyl | CC(C)CC(=O)N(C)CC(C)(C)C | [CH2]N(CC(C)(C)C)C(=O)CC(C)C + [H] | 92.2 |
| phenyl | CC(C)CC(=O)N(C)Cc1ccccc1 | [CH2]N(Cc1ccccc1)C(=O)CC(C)C + [H] | 92.3 |
| hydroxymethyl | CC(C)CC(=O)N(C)CCO | [CH2]N(CCO)C(=O)CC(C)C + [H] | 92.4 |
| benzyl | CC(C)CC(=O)N(C)CCc1ccccc1 | [CH2]N(CCc1ccccc1)C(=O)CC(C)C + [H] | 92.6 |
| acetyl | CC(=O)CN(C)C(=O)CC(C)C | [CH2]N(CC(C)=O)C(=O)CC(C)C + [H] | 92.9 |
| carbamoyl | CC(C)CC(=O)N(C)CC(N)=O | [CH2]N(CC(N)=O)C(=O)CC(C)C + [H] | 92.9 |
| methylthio | CSCN(C)C(=O)CC(C)C | [CH2]N(CSC)C(=O)CC(C)C + [H] | 93.0 |
| methoxy | COCN(C)C(=O)CC(C)C | [CH2]N(COC)C(=O)CC(C)C + [H] | 93.2 |
| mercapto | CC(C)CC(=O)N(C)CS | [CH2]N(CS)C(=O)CC(C)C + [H] | 93.3 |
| formyl | CC(C)CC(=O)N(C)CC=O | [CH2]N(CC=O)C(=O)CC(C)C + [H] | 93.3 |
| acetamido | CC(=O)NCN(C)C(=O)CC(C)C | [CH2]N(CNC(C)=O)C(=O)CC(C)C + [H] | 93.5 |
| carboxy | CC(C)CC(=O)N(C)CC(=O)O | [CH2]N(CC(=O)O)C(=O)CC(C)C + [H] | 94.0 |
| methylsulfonyl | CC(C)CC(=O)N(C)CS(C)(=O)=O | [CH2]N(CS(C)(=O)=O)C(=O)CC(C)C + [H] | 94.3 |
| vinyl | C=CCN(C)C(=O)CC(C)C | [CH2]N(CC=C)C(=O)CC(C)C + [H] | 94.5 |
| chloro | CC(C)CC(=O)N(C)CCl | [CH2]N(CCl)C(=O)CC(C)C + [H] | 94.8 |

| substituent | molecule | product | bond dissociation enthalpy (kcal/mol) |
| --- | --- | --- | --- |
| 4-nitrophenyl | CC(Br)c1ccc([N+](=O)[O-])cc1 | C[CH]c1ccc([N+](=O)[O-])cc1 + [Br] | 56.9 |
| ethynyl | C#CC(C)Br | C#C[CH]C + [Br] | 57.0 |
| propynyl | CC#CC(C)Br | CC#C[CH]C + [Br] | 57.8 |
| 4-fluorophenyl | CC(Br)c1ccc(F)cc1 | C[CH]c1ccc(F)cc1 + [Br] | 58.6 |
| 4-methoxyphenyl | COc1ccc(C(C)Br)cc1 | C[CH]c1ccc(OC)cc1 + [Br] | 58.9 |
| formyl | CC(Br)C=O | C[CH]C=O + [Br] | 59.6 |
| carboxy | CC(Br)C(=O)O | C[CH]C(=O)O + [Br] | 60.7 |
| acetyl | CC(=O)C(C)Br | C[CH]C(C)=O + [Br] | 60.8 |
| nitro | CC(Br)[N+](=O)[O-] | C[CH][N+](=O)[O-] + [Br] | 61.4 |
| mercapto | CC(S)Br | C[CH]S + [Br] | 63.3 |
| methylthio | CSC(C)Br | C[CH]SC + [Br] | 64.3 |
| dimethylphosphino | CC(Br)P(C)C | C[CH]P(C)C + [Br] | 67.5 |
| trifluoromethyl | CC(Br)C(F)(F)F | C[CH]C(F)(F)F + [Br] | 67.8 |
| dimethylamino | CC(Br)N(C)C | C[CH]N(C)C + [Br] | 70.7 |
| tert-butyl | CC(Br)C(C)(C)C | C[CH]C(C)(C)C + [Br] | 71.1 |
| allyl | C=CCC(C)Br | C=CC[CH]C + [Br] | 71.5 |
| propargyl | C#CCC(C)Br | C#CC[CH]C + [Br] | 71.6 |
| ethyl | CCC(C)Br | C[CH]CC + [Br] | 71.7 |
| benzyl | CC(Br)Cc1ccccc1 | C[CH]Cc1ccccc1 + [Br] | 71.9 |
| cyclobutyl | CC(Br)C1CCC1 | C[CH]C1CCC1 + [Br] | 72.0 |

| substituent | molecule | product | bond dissociation enthalpy (kcal/mol) |
| --- | --- | --- | --- |
| cyclopropyl | O=C(CBr)c1cccc(C2CC2)c1 | O=C([CH]Br)c1cccc(C2CC2)c1 + [H] | 90.9 |
| acetamido | CC(=O)Nc1cccc(C(=O)CBr)c1 | CC(=O)Nc1cccc(C(=O)[CH]Br)c1 + [H] | 91.7 |
| nitro | O=C(CBr)c1cccc([N+](=O)[O-])c1 | O=C([CH]Br)c1cccc([N+](=O)[O-])c1 + [H] | 91.7 |
| dimethylamino | CN(C)c1cccc(C(=O)CBr)c1 | CN(C)c1cccc(C(=O)[CH]Br)c1 + [H] | 91.7 |
| chloro | O=C(CBr)c1cccc(Cl)c1 | O=C([CH]Br)c1cccc(Cl)c1 + [H] | 91.7 |
| ethynyl | C#Cc1cccc(C(=O)CBr)c1 | C#Cc1cccc(C(=O)[CH]Br)c1 + [H] | 91.8 |
| carbamoyl | NC(=O)c1cccc(C(=O)CBr)c1 | NC(=O)c1cccc(C(=O)[CH]Br)c1 + [H] | 91.8 |
| acetoxy | CC(=O)Oc1cccc(C(=O)CBr)c1 | CC(=O)Oc1cccc(C(=O)[CH]Br)c1 + [H] | 91.8 |
| mercapto | O=C(CBr)c1cccc(S)c1 | O=C([CH]Br)c1cccc(S)c1 + [H] | 91.8 |
| aminomethyl | NCc1cccc(C(=O)CBr)c1 | NCc1cccc(C(=O)[CH]Br)c1 + [H] | 91.8 |
| methoxycarbonyl | COC(=O)c1cccc(C(=O)CBr)c1 | COC(=O)c1cccc(C(=O)[CH]Br)c1 + [H] | 91.8 |
| methyl | Cc1cccc(C(=O)CBr)c1 | Cc1cccc(C(=O)[CH]Br)c1 + [H] | 91.8 |
| methylsulfonyl | CS(=O)(=O)c1cccc(C(=O)CBr)c1 | CS(=O)(=O)c1cccc(C(=O)[CH]Br)c1 + [H] | 91.9 |
| isopropyl | CC(C)c1cccc(C(=O)CBr)c1 | CC(C)c1cccc(C(=O)[CH]Br)c1 + [H] | 92.0 |
| tert-butyl | CC(C)(C)c1cccc(C(=O)CBr)c1 | CC(C)(C)c1cccc(C(=O)[CH]Br)c1 + [H] | 92.0 |
| cyano | N#Cc1cccc(C(=O)CBr)c1 | N#Cc1cccc(C(=O)[CH]Br)c1 + [H] | 92.0 |
| benzyl | O=C(CBr)c1cccc(Cc2ccccc2)c1 | O=C([CH]Br)c1cccc(Cc2ccccc2)c1 + [H] | 92.0 |
| ethyl | CCc1cccc(C(=O)CBr)c1 | CCc1cccc(C(=O)[CH]Br)c1 + [H] | 92.0 |
| phenyl | O=C(CBr)c1cccc(-c2ccccc2)c1 | O=C([CH]Br)c1cccc(-c2ccccc2)c1 + [H] | 92.1 |
| trifluoromethyl | O=C(CBr)c1cccc(C(F)(F)F)c1 | O=C([CH]Br)c1cccc(C(F)(F)F)c1 + [H] | 92.1 |